**Bond strengths, calculated (isolated molecules, 298.15 K, ±0.02 eV)**

C=C(C)N1CCN=N1

| bond | radicals formed | bond dissociation enthalpy (eV) |
| --- | --- | --- |
| C-C | C=[C]N1CCN=N1 + [CH3] | 4.419 |
| C-N | C=[C]C + C1CN=N[N]1 | 4.002 |
| C-H | [CH]=C(C)N1CCN=N1 + [H] | 4.920 |
| C-H | [CH2]C(=C)N1CCN=N1 + [H] | 3.960 |
| C-H | C=C(C)N1[CH]CN=N1 + [H] | 3.923 |
| C-H | C=C(C)N1C[CH]N=N1 + [H] | 3.471 |

C=CC1CN=NN1

| bond | radicals formed | bond dissociation enthalpy (eV) |
| --- | --- | --- |
| C-C | [CH]=C + [CH]1CN=NN1 | 4.005 |
| C-H | [CH]=CC1CN=NN1 + [H] | 4.827 |
| C-H | C=[C]C1CN=NN1 + [H] | 4.728 |
| C-H | C=C[C]1CN=NN1 + [H] | 3.385 |
| C-H | C=CC1[CH]N=NN1 + [H] | 3.624 |
| N-H | C=CC1CN=N[N]1 + [H] | 4.083 |

CC#CC1CN=NN1

| bond | radicals formed | bond dissociation enthalpy (eV) |
| --- | --- | --- |
| C-C | [CH3] + [C]#CC1CN=NN1 | 5.474 |
| C-C | [C]#CC + [CH]1CN=NN1 | 4.962 |
| C-H | [CH2]C#CC1CN=NN1 + [H] | 3.958 |
| C-H | CC#C[C]1CN=NN1 + [H] | 3.512 |
| C-H | CC#CC1[CH]N=NN1 + [H] | 3.680 |
| N-H | CC#CC1CN=N[N]1 + [H] | 4.106 |

CC#CN1CCN=N1

| bond | radicals formed | bond dissociation enthalpy (eV) |
| --- | --- | --- |
| C-C | [CH3] + [C]#CN1CCN=N1 | 4.788 |
| C-N | [C]#CC + C1CN=N[N]1 | 4.614 |
| C-H | [CH2]C#CN1CCN=N1 + [H] | 3.869 |
| C-H | CC#CN1[CH]CN=N1 + [H] | 3.957 |
| C-H | CC#CN1C[CH]N=N1 + [H] | 3.551 |

CC(C)(C)N1CCN=N1

| bond | radicals formed | bond dissociation enthalpy (eV) |
| --- | --- | --- |
| C-C | [CH3] + C[C](C)N1CCN=N1 | 3.573 |
| C-N | C[C](C)C + C1CN=N[N]1 | 3.357 |
| C-H | [CH2]C(C)(C)N1CCN=N1 + [H] | 4.438 |
| C-H | CC(C)(C)N1[CH]CN=N1 + [H] | 3.884 |
| C-H | CC(C)(C)N1C[CH]N=N1 + [H] | 3.534 |

CC(C)C1CN=NN1

| bond | radicals formed | bond dissociation enthalpy (eV) |
| --- | --- | --- |
| C-C | [CH3] + C[CH]C1CN=NN1 | 3.811 |
| C-C | C[CH]C + [CH]1CN=NN1 | 3.469 |
| C-H | [CH2]C(C)C1CN=NN1 + [H] | 4.392 |
| C-H | C[C](C)C1CN=NN1 + [H] | 4.193 |
| C-H | CC(C)[C]1CN=NN1 + [H] | 3.932 |
| C-H | CC(C)C1[CH]N=NN1 + [H] | 3.593 |
| N-H | CC(C)C1CN=N[N]1 + [H] | 4.021 |

CC1CN=NN1

| bond | radicals formed | bond dissociation enthalpy (eV) |
| --- | --- | --- |
| C-C | [CH3] + [CH]1CN=NN1 | 3.565 |
| C-H | [CH2]C1CN=NN1 + [H] | 4.426 |
| C-H | C[C]1CN=NN1 + [H] | 3.940 |
| C-H | CC1[CH]N=NN1 + [H] | 3.624 |
| N-H | CC1CN=N[N]1 + [H] | 4.039 |

CN(C)N1CCN=N1

| bond | radicals formed | bond dissociation enthalpy (eV) |
| --- | --- | --- |
| C-N | [CH3] + C[N]N1CCN=N1 | 2.770 |
| N-N | C[N]C + C1CN=N[N]1 | 2.433 |
| C-H | [CH2]N(C)N1CCN=N1 + [H] | 4.126 |
| C-H | CN(C)N1[CH]CN=N1 + [H] | 3.970 |
| C-H | CN(C)N1C[CH]N=N1 + [H] | 3.596 |